Bond dissociation enthalpies of NC(=O)C1CCC(OC(F)(F)F)C1=O, calculated (gas phase, 298.15 K, machine-learned potential, ±0.6 kcal/mol)

bond: radicals formed, bond dissociation enthalpy (kcal/mol)
C-F: NC(=O)C1CCC(O[C](F)F)C1=O + [F] (fluorine atom), 127.6
N-H: [NH]C(=O)C1CCC(OC(F)(F)F)C1=O + [H] (hydrogen atom), 114.9
C-N: [NH2] (amino radical) + O=[C]C1CCC(OC(F)(F)F)C1=O, 103.8
C-O: NC(=O)C1CCC([O])C1=O + F[C](F)F, 101.7
C-H: NC(=O)C1C[CH]C(OC(F)(F)F)C1=O + [H] (hydrogen atom), 100.2
C-H: NC(=O)C1[CH]CC(OC(F)(F)F)C1=O + [H] (hydrogen atom), 100.0
C-H: NC(=O)C1CC[C](OC(F)(F)F)C1=O + [H] (hydrogen atom), 87.2
C-H: NC(=O)[C]1CCC(OC(F)(F)F)C1=O + [H] (hydrogen atom), 86.4
C-O: NC(=O)C1CC[CH]C1=O + [O]C(F)(F)F, 86.2
C-C: N[C]=O + O=C1[CH]CCC1OC(F)(F)F, 80.1